One bond to hydrogen stretched or pressed, calculated positions (Å) and forces (eV/Å, ±0.009). Atoms in the order of the SMILES, hydrogens last

| molecule | bond | relaxed length (Å) | length (Å) | force on H, away from its neighbour (eV/Å) | energy above the relaxed shape (eV) |
| --- | --- | --- | --- | --- | --- |
| C/C=C/C=C/C=C\CO | O9–H21 | 0.959 | 1.247 | -5.746 | 1.147 |
| N#CCNC(=O)[C@@H](N)C1CC1 | N4–H14 | 1.009 | 0.928 | 4.702 | 0.174 |

C/C=C/C=C/C=C\CO

atom x y z Fx Fy Fz
C1 1.207 2.093 -3.663 -0.026 0.011 0.028
C2 0.812 0.868 -2.907 0.005 0.006 -0.015
C3 0.454 0.852 -1.615 -0.005 -0.009 0.001
C4 0.075 -0.352 -0.906 0.011 0.011 -0.013
C5 -0.283 -0.380 0.392 -0.012 0.026 0.027
C6 -0.648 -1.604 1.076 0.004 -0.004 0.008
C7 -1.018 -1.730 2.363 -0.071 0.026 0.010
C8 -1.112 -0.631 3.370 0.327 -0.033 -0.254
O9 -0.233 -0.857 4.470 5.099 -0.797 -1.805
H10 1.177 2.975 -3.025 -0.001 -0.011 -0.010
H11 2.215 1.996 -4.066 0.023 -0.002 -0.007
H12 0.541 2.260 -4.511 0.000 0.002 0.000
H13 0.818 -0.071 -3.452 0.000 -0.003 -0.003
H14 0.442 1.781 -1.054 0.002 0.002 0.001
H15 0.087 -1.280 -1.469 -0.002 -0.010 -0.005
H16 -0.294 0.552 0.945 0.001 -0.010 -0.006
H17 -0.612 -2.503 0.471 0.015 -0.004 -0.001
H18 -1.250 -2.719 2.740 0.007 0.005 0.000
H19 -0.922 0.345 2.922 -0.021 0.003 -0.026
H20 -2.110 -0.604 3.806 -0.012 -0.028 0.115
H21 0.910 -1.031 4.004 -5.343 0.819 1.959

N#CCNC(=O)[C@@H](N)C1CC1

atom x y z Fx Fy Fz
N1 0.825 4.847 -0.621 -0.001 0.009 0.002
C2 1.133 3.858 -0.110 0.010 -0.016 0.002
C3 1.534 2.581 0.503 -0.033 -0.009 0.010
N4 0.905 1.455 -0.132 -0.792 0.947 4.431
C5 -0.129 0.807 0.469 -0.018 -0.004 0.087
O6 -0.522 1.059 1.593 0.001 -0.002 -0.005
C7 -0.725 -0.326 -0.359 -0.005 0.009 0.005
N8 -0.517 -0.094 -1.787 -0.010 -0.019 -0.006
C9 -0.067 -1.622 0.037 0.012 0.008 -0.001
C10 -0.872 -2.891 -0.051 0.007 0.010 0.010
C11 -0.510 -2.311 1.289 0.032 -0.016 -0.017
H12 2.618 2.500 0.458 0.004 0.000 -0.001
H13 1.224 2.577 1.547 0.009 0.003 -0.011
H14 1.049 1.258 -1.027 0.825 -0.939 -4.534
H15 -1.778 -0.373 -0.067 -0.009 -0.005 0.005
H16 -0.662 -0.959 -2.292 0.012 0.024 0.013
H17 -1.184 0.577 -2.146 0.006 0.001 0.001
H18 0.982 -1.685 -0.222 -0.009 -0.003 0.001
H19 -1.900 -2.802 -0.370 -0.010 -0.005 -0.005
H20 -0.369 -3.790 -0.370 -0.001 -0.006 0.000
H21 -1.287 -1.829 1.862 -0.019 0.004 0.016
H22 0.241 -2.819 1.874 -0.011 0.008 -0.003